Calculated positions (bohr), a molecule relaxed and distorted. Atoms in the order of the SMILES, hydrogens last

## C=CC[C@@H](C=C)C[C@H](S)C=C

0.0056 hartree higher:
{"atoms": ["C", "C", "C", "C", "C", "C", "C", "C", "S", "C", "C", "H", "H", "H", "H", "H", "H", "H", "H", "H", "H", "H", "H", "H", "H", "H", "H"],
 "positions": [[4.622, 6.074, -1.073], [2.61, 5.187, 0.156], [0.725, 3.407, -0.97], [0.589, 0.863, 0.426], [-0.311, 1.215, 3.088], [0.997, 0.585, 5.144], [-1.162, -0.934, -1.013], [-1.313, -3.583, 0.097], [1.744, -5.205, 0.112], [-3.237, -5.272, -1.112], [-4.611, -4.713, -3.147], [5.945, 7.34, -0.172], [4.991, 5.552, -3.016], [2.307, 5.737, 2.106], [-1.343, 4.359, -0.936], [1.201, 3.066, -2.948], [2.483, 0.046, 0.473], [-2.181, 2.04, 3.301], [2.862, -0.244, 4.991], [0.246, 0.879, 7.02], [-0.541, -1.053, -2.979], [-3.069, -0.131, -1.028], [-1.733, -3.443, 2.115], [1.832, -5.595, -2.388], [-3.447, -7.108, -0.23], [-5.938, -6.067, -3.906], [-4.461, -2.918, -4.108]]}

Relaxed:
{"atoms": ["C", "C", "C", "C", "C", "C", "C", "C", "S", "C", "C", "H", "H", "H", "H", "H", "H", "H", "H", "H", "H", "H", "H", "H", "H", "H", "H"],
 "positions": [[4.622, 6.074, -1.073], [2.61, 5.187, 0.156], [0.725, 3.407, -0.97], [0.589, 0.863, 0.426], [-0.311, 1.215, 3.088], [0.997, 0.585, 5.144], [-1.162, -0.934, -1.013], [-1.313, -3.583, 0.097], [1.744, -5.205, 0.112], [-3.237, -5.272, -1.112], [-4.611, -4.713, -3.147], [5.945, 7.34, -0.172], [4.991, 5.552, -3.016], [2.307, 5.737, 2.106], [-1.155, 4.272, -0.939], [1.201, 3.066, -2.948], [2.483, 0.046, 0.473], [-2.181, 2.04, 3.301], [2.862, -0.244, 4.991], [0.246, 0.879, 7.02], [-0.541, -1.053, -2.979], [-3.069, -0.131, -1.028], [-1.733, -3.443, 2.115], [1.832, -5.595, -2.388], [-3.447, -7.108, -0.23], [-5.938, -6.067, -3.906], [-4.461, -2.918, -4.108]]}